## Geometry, calculated (isolated molecules, Å, at the energy minimum)

25
C6H12BN3O2S
H -4.757 -0.525 -1.037
H -0.966 -0.644 -1.808
H 0.744 -1.646 -0.259
H 2.914 -0.856 0.403
C -1.425 -0.085 -0.981
H 1.390 0.368 -1.419
C 0.332 -1.028 0.559
H -1.645 -1.790 0.300
H 2.226 0.118 3.064
N 2.498 3.145 -0.469
S -0.639 1.544 -0.945
O -3.863 -0.694 -0.732
H 2.260 -1.446 2.584
C 2.492 -0.091 1.068
H -1.579 -0.252 1.156
N 1.097 0.213 0.685
C -1.154 -0.816 0.326
B -2.956 0.104 -1.350
C 1.045 0.964 -0.559
H 3.070 0.821 0.937
N 2.658 -0.534 2.424
H -2.688 1.533 -2.658
H 0.468 -1.584 1.485
O -3.390 1.000 -2.279
C 1.867 2.178 -0.494

Structure: N#C[C@@H]1S[C@H](B(O)O)CCN1CN

29
C15H12BrN
C 0.188 1.016 -1.422
C 1.185 -0.119 -1.377
C 0.135 0.136 2.882
H 0.995 -2.822 -1.751
H 1.274 -0.571 -2.366
C -0.021 -1.191 3.150
C -0.324 3.381 -1.294
H 2.168 0.289 -1.128
C -1.174 0.753 -1.583
H 0.014 4.402 -1.177
C 0.822 -1.195 -0.388
C 0.206 -3.222 1.530
C -2.098 1.789 -1.604
C -1.675 3.108 -1.457
H 0.485 1.231 1.110
C 0.781 -2.538 -0.729
H -2.396 3.913 -1.465
H -1.507 -0.273 -1.676
N 0.487 0.337 1.571
C 0.526 -0.891 0.946
H -0.271 -1.618 4.105
C 0.601 2.339 -1.279
H -3.149 1.568 -1.728
H -0.021 -3.996 2.249
C 0.480 -3.538 0.213
H 0.464 -4.571 -0.105
H 1.655 2.556 -1.154
C 0.222 -1.873 1.911
Br -0.052 1.600 4.016

Structure: Brc1cc2cccc(Cc3ccccc3)c2[nH]1

19
C5H11ClNP
Cl -3.497 1.983 0.550
C 2.282 -0.510 -1.238
N -1.524 0.049 1.818
C 0.170 -2.082 -0.282
H 0.835 1.572 0.215
H -1.328 2.847 0.380
H 2.539 -1.248 -1.997
H 0.868 -2.268 0.536
H 2.656 0.458 -1.571
H 2.773 -0.780 -0.302
H -0.844 -2.127 0.109
C 0.382 0.611 0.471
H 0.284 -2.860 -1.036
P 0.457 -0.447 -1.055
C -1.772 1.879 0.154
C -1.039 0.795 0.913
H -2.506 0.280 1.974
H -1.686 1.698 -0.915
H 0.951 0.148 1.277

Structure: CP(C)CC(=N)CCl

23
C7H12O2S2
H -1.546 -1.306 -3.166
H -1.092 0.258 -2.417
H -0.142 -1.501 2.418
H 0.422 3.393 1.117
S -1.000 1.925 -0.144
C 1.201 0.598 0.958
H -0.371 4.183 -0.260
H 2.328 -1.207 0.685
H 1.037 3.137 -0.539
H -1.678 -0.837 0.739
H -2.537 -0.636 -1.843
C 0.303 -1.555 1.426
C -0.040 0.596 0.453
C -1.533 -0.718 -2.250
C 1.627 -0.775 1.401
C -0.625 -0.794 0.456
O -1.157 -2.921 -0.944
O 0.831 -1.582 -1.592
S -0.528 -1.643 -1.133
H 0.406 -2.605 1.159
C 0.148 3.288 0.070
H 1.840 1.465 1.030
H 2.109 -0.764 2.378

Structure: CSC1=CCC[C@@H]1S(C)(=O)=O

40
C14H22N2OSi
Si 0.013 -0.166 1.696
H -0.739 -2.428 1.133
H -1.717 -1.137 -0.571
H -1.063 1.069 3.556
C -0.940 0.683 0.320
H 1.846 -3.953 -1.104
C -1.690 -0.055 -0.616
N 3.786 0.623 -1.180
C -3.297 0.537 -2.780
H 1.593 1.638 2.403
O 4.152 -0.239 0.900
H 1.647 1.273 -0.218
C 0.248 -1.975 1.285
H 0.659 -2.467 2.173
C -1.611 2.808 -0.748
C 1.680 0.714 1.823
H -0.295 -0.409 4.140
C -2.340 2.048 -1.644
H 3.474 1.482 -1.598
C -0.917 2.090 0.231
C 1.147 -2.272 0.081
H -2.802 2.506 -3.761
C -3.254 2.108 -2.855
H 1.572 -4.329 0.597
H 0.200 -4.134 -0.491
H -1.844 -0.490 3.299
C 3.454 0.423 0.153
C -0.880 0.019 3.325
H -4.282 0.122 -2.573
H 0.796 -1.716 -0.793
H -4.213 2.595 -2.689
H -0.334 2.647 0.958
H 4.750 0.406 -1.364
H -2.870 0.032 -3.645
N 2.272 0.996 0.522
C 1.196 -3.757 -0.252
H 2.388 0.079 2.358
H -1.568 3.888 -0.780
H 2.158 -1.916 0.288
C -2.378 0.661 -1.578

Structure: CCC[Si@@](C)(CNC(N)=O)c1ccc2c(c1)CC2

32
C11H14N2O4S
N -0.125 -0.242 2.212
H 0.592 1.526 1.327
C 0.523 1.063 2.307
H 0.383 3.039 -2.704
H -1.732 1.627 1.233
C 0.389 -1.312 3.020
C -1.250 -0.479 1.480
H 2.021 -3.063 0.224
C 1.229 -2.541 0.753
H 1.537 0.906 2.660
C -1.168 0.796 -0.661
H 0.356 -3.178 0.881
H -0.421 -1.096 -3.394
O 0.735 0.055 -5.133
C -0.636 2.007 -1.101
C -1.093 -0.325 -1.492
C -0.490 -0.242 -2.738
H -0.695 2.881 -0.467
O -1.765 -1.587 1.417
C 0.031 0.978 -3.143
O 1.098 2.166 -4.805
C -1.825 0.686 0.695
H 0.967 -1.624 0.228
O 2.882 -1.019 2.123
H 0.690 -0.936 3.997
H -2.884 0.461 0.574
C -0.032 2.110 -2.348
H -0.366 -2.088 3.125
H -0.011 1.725 2.990
S 1.896 -2.105 2.356
N 0.671 1.074 -4.462
H -1.508 -1.265 -1.153

Structure: CN(C[S@@](C)=O)C(=O)Cc1ccc([N+](=O)[O-])cc1